# Calculated conformers (gas phase, atoms numbered as in the SMILES, hydrogens last, machine-learned potential, ±0.1 kcal/mol)

## CC(C)/C=C/C=C/C=C\C(F)F

conformer  shape                                                                        ΔE (kcal/mol)
1          C1-C2-C4-C5 -118°; C4-C5-C6-C7 -180°; C6-C7-C8-C9 -180°; C8-C9-C10-F11 121°  0.00
2          C1-C2-C4-C5 2°; C4-C5-C6-C7 -180°; C6-C7-C8-C9 -179°; C8-C9-C10-F11 -120°    0.26
3          C1-C2-C4-C5 121°; C4-C5-C6-C7 -178°; C6-C7-C8-C9 39°; C8-C9-C10-F11 -99°     1.91
4          C1-C2-C4-C5 -119°; C4-C5-C6-C7 30°; C6-C7-C8-C9 179°; C8-C9-C10-F11 122°     3.08

## CC(C)/C=C/C=C\C=C/C(F)F

conformer  shape                                                                      ΔE (kcal/mol)
1          C1-C2-C4-C5 119°; C4-C5-C6-C7 -179°; C6-C7-C8-C9 180°; C8-C9-C10-F11 123°  0.00
2          C1-C2-C4-C5 121°; C4-C5-C6-C7 178°; C6-C7-C8-C9 180°; C8-C9-C10-F11 122°   0.22
3          C1-C2-C4-C5 123°; C4-C5-C6-C7 -176°; C6-C7-C8-C9 54°; C8-C9-C10-F11 125°   1.37
4          C1-C2-C4-C5 118°; C4-C5-C6-C7 -176°; C6-C7-C8-C9 54°; C8-C9-C10-F11 125°   1.39

## CC(C)/C=C/C=C\C=C\C(F)F

conformer  shape                                                                      ΔE (kcal/mol)
1          C1-C2-C4-C5 121°; C4-C5-C6-C7 179°; C6-C7-C8-C9 -180°; C8-C9-C10-F11 121°  0.00
2          C1-C2-C4-C5 -119°; C4-C5-C6-C7 180°; C6-C7-C8-C9 180°; C8-C9-C10-F11 125°  0.36
3          C1-C2-C4-C5 -120°; C4-C5-C6-C7 -176°; C6-C7-C8-C9 40°; C8-C9-C10-F11 120°  2.71
4          C1-C2-C4-C5 1°; C4-C5-C6-C7 -175°; C6-C7-C8-C9 41°; C8-C9-C10-F11 121°     2.86
5          C1-C2-C4-C5 3°; C4-C5-C6-C7 176°; C6-C7-C8-C9 -40°; C8-C9-C10-F11 -119°    2.87

## CO[C@@](O)(S)COC(F)(F)F

conformer  shape                                                                                                                        ΔE (kcal/mol)
1          C1-O2-C3-O4 -50°; O2-C3-O4-H15 -72°; O2-C3-S5-H16 -158°; O2-C3-C6-O7 72°; C3-C6-O7-C8 -174°; hydrogen bond O4-H···O7 2.19 Å  0.00
2          C1-O2-C3-O4 -51°; O2-C3-O4-H15 -71°; O2-C3-S5-H16 45°; O2-C3-C6-O7 71°; C3-C6-O7-C8 -133°; hydrogen bond O4-H···O7 2.22 Å    0.02
3          C1-O2-C3-O4 -48°; O2-C3-O4-H15 -73°; O2-C3-S5-H16 -160°; O2-C3-C6-O7 73°; C3-C6-O7-C8 -169°; hydrogen bond O4-H···O7 2.18 Å  0.05
4          C1-O2-C3-O4 -47°; O2-C3-O4-H15 -78°; O2-C3-S5-H16 44°; O2-C3-C6-O7 75°; C3-C6-O7-C8 -84°; hydrogen bond O4-H···O7 2.25 Å     1.03
5          C1-O2-C3-O4 65°; O2-C3-O4-H15 66°; O2-C3-S5-H16 -173°; O2-C3-C6-O7 -51°; C3-C6-O7-C8 180°                                    1.54

18
CO[C@@](O)(S)COC(F)(F)F conformer 1, 0.00 kcal/mol
C 0.335 -1.479 -2.239
O -0.210 -1.052 -0.993
C -0.179 0.315 -0.764
O 1.071 0.888 -0.986
S -1.380 1.148 -1.871
C -0.625 0.510 0.674
O 0.457 0.035 1.494
C 0.210 0.009 2.810
F 1.304 -0.392 3.429
F -0.785 -0.823 3.124
F -0.130 1.212 3.288
H -0.209 -1.039 -3.073
H 0.221 -2.558 -2.250
H 1.387 -1.214 -2.314
H 1.639 0.603 -0.259
H -0.785 2.342 -1.800
H -1.525 -0.071 0.860
H -0.794 1.565 0.871

18
CO[C@@](O)(S)COC(F)(F)F conformer 2, 0.02 kcal/mol
C 1.300 1.477 1.536
O 0.334 0.925 0.646
C 0.037 -0.413 0.840
O 1.167 -1.227 0.905
S -0.827 -0.748 2.422
C -0.860 -0.818 -0.320
O -0.036 -0.855 -1.499
C -0.536 -0.242 -2.580
F -1.712 -0.760 -2.951
F -0.737 1.062 -2.390
F 0.321 -0.394 -3.573
H 2.260 0.980 1.426
H 0.965 1.394 2.569
H 1.389 2.522 1.257
H 1.532 -1.267 0.013
H -1.676 0.276 2.282
H -1.255 -1.815 -0.152
H -1.666 -0.097 -0.431

18
CO[C@@](O)(S)COC(F)(F)F conformer 3, 0.05 kcal/mol
C 0.338 0.834 -2.527
O -0.336 0.432 -1.338
C 0.274 0.800 -0.148
O 1.637 0.516 -0.108
S 0.070 2.605 0.096
C -0.477 0.067 0.950
O -0.086 -1.313 0.842
C -0.804 -2.173 1.576
F -2.084 -2.215 1.202
F -0.284 -3.377 1.428
F -0.793 -1.864 2.877
H 1.283 0.306 -2.637
H 0.522 1.908 -2.529
H -0.329 0.572 -3.341
H 1.719 -0.442 -0.018
H 1.083 2.719 0.960
H -0.187 0.450 1.924
H -1.547 0.173 0.791

18
CO[C@@](O)(S)COC(F)(F)F conformer 4, 1.03 kcal/mol
C -0.300 -0.769 -2.123
O 0.316 -0.286 -0.932
C -0.084 -0.906 0.241
O -1.465 -1.045 0.355
S 0.542 -2.624 0.388
C 0.479 -0.063 1.376
O -0.268 1.153 1.539
C 0.009 2.229 0.775
F -0.772 2.288 -0.305
F 1.273 2.275 0.370
F -0.239 3.315 1.495
H -0.183 -1.849 -2.205
H 0.214 -0.275 -2.940
H -1.357 -0.516 -2.141
H -1.815 -0.182 0.609
H 1.776 -2.306 -0.020
H 1.531 0.148 1.204
H 0.344 -0.588 2.314

## CN(CCCl)C(=O)C[N+](=O)[O-]

conformer  shape                                                                                        ΔE (kcal/mol)
1          C1-N2-C3-C4 -88°; N2-C3-C4-Cl5 177°; C1-N2-C6-O7 172°; N2-C6-C8-N9 65°; C6-C8-N9-O10 -155°   0.00
2          C1-N2-C3-C4 -97°; N2-C3-C4-Cl5 63°; C1-N2-C6-O7 174°; N2-C6-C8-N9 178°; C6-C8-N9-O10 -88°    0.07
3          C1-N2-C3-C4 107°; N2-C3-C4-Cl5 -63°; C1-N2-C6-O7 178°; N2-C6-C8-N9 176°; C6-C8-N9-O10 -88°   0.14
4          C1-N2-C3-C4 93°; N2-C3-C4-Cl5 -67°; C1-N2-C6-O7 -173°; N2-C6-C8-N9 -96°; C6-C8-N9-O10 -151°  0.26
5          C1-N2-C3-C4 63°; N2-C3-C4-Cl5 62°; C1-N2-C6-O7 4°; N2-C6-C8-N9 -172°; C6-C8-N9-O10 87°       1.13

## C=C(/C=C/O)CF

conformer  shape                                                   ΔE (kcal/mol)
1          C1-C2-C3-C4 -178°; C3-C4-O5-H12 0°; C1-C2-C6-F7 120°    0.00
2          C1-C2-C3-C4 177°; C3-C4-O5-H12 175°; C1-C2-C6-F7 -122°  0.72
3          C1-C2-C3-C4 -180°; C3-C4-O5-H12 180°; C1-C2-C6-F7 0°    1.37
4          C1-C2-C3-C4 37°; C3-C4-O5-H12 3°; C1-C2-C6-F7 125°      2.02
5          C1-C2-C3-C4 -40°; C3-C4-O5-H12 174°; C1-C2-C6-F7 -4°    2.94

14
C=C(/C=C/O)CF conformer 1, 0.00 kcal/mol
C 1.696 1.129 -0.118
C 0.552 0.480 0.145
C 0.001 -0.506 -0.774
C -1.151 -1.159 -0.572
O -1.681 -2.094 -1.399
C -0.150 0.736 1.442
F -1.433 1.234 1.225
H 2.096 1.858 0.571
H 2.253 0.940 -1.026
H 0.570 -0.708 -1.675
H -1.786 -0.985 0.283
H -1.097 -2.214 -2.153
H 0.392 1.472 2.031
H -0.261 -0.183 2.019

14
C=C(/C=C/O)CF conformer 2, 0.72 kcal/mol
C 1.118 1.661 -0.711
C 0.318 0.630 -0.399
C 0.567 -0.203 0.768
C -0.228 -1.205 1.157
O 0.087 -1.957 2.248
C -0.818 0.292 -1.313
F -2.041 0.349 -0.645
H 0.925 2.274 -1.580
H 1.979 1.905 -0.106
H 1.448 0.012 1.360
H -1.146 -1.457 0.645
H -0.623 -2.576 2.419
H -0.720 -0.723 -1.702
H -0.865 0.996 -2.141

14
C=C(/C=C/O)CF conformer 3, 1.37 kcal/mol
C 1.872 -0.821 -0.539
C 0.628 -0.458 -0.204
C 0.281 0.934 0.045
C -0.938 1.362 0.388
O -1.176 2.688 0.602
C -0.468 -1.473 -0.070
F -0.014 -2.749 -0.341
H 2.650 -0.077 -0.630
H 2.124 -1.853 -0.723
H 1.069 1.670 -0.057
H -1.785 0.701 0.514
H -2.096 2.811 0.836
H -1.279 -1.258 -0.767
H -0.868 -1.477 0.945

14
C=C(/C=C/O)CF conformer 4, 2.02 kcal/mol
C 0.831 -1.442 0.557
C -0.105 -0.496 0.421
C 0.126 0.803 -0.220
C 0.908 0.953 -1.293
O 1.185 2.122 -1.923
C -1.498 -0.741 0.916
F -1.873 0.275 1.793
H 1.846 -1.283 0.222
H 0.595 -2.396 1.009
H -0.394 1.661 0.194
H 1.396 0.119 -1.776
H 0.762 2.842 -1.448
H -2.216 -0.729 0.096
H -1.565 -1.686 1.453